A distorted molecule, calculated positions (Å), relaxed positions (Å), forces (eV/Å, ±0.009) and work on the way back, half of force times distance (eV). Atoms in the order of the SMILES, hydrogens last

C/C(=C/c1ccc([N+](=O)[O-])cc1)C1CC1

C1: at (3.23, 1.69, 0.59); relaxed (3.21, 1.48, 0.44); force (-0.02, -12.92, -8.59); work (2.00)
C2: at (1.86, 1.01, -0.02); relaxed (1.81, 0.99, 0.16); force (-0.40, -1.55, 6.36); work (0.60)
C3: at (1.28, 0.11, 0.95); relaxed (1.25, 0.06, 0.95); force (0.50, 0.68, -3.09); work (-0.02)
C4: at (-0.08, -0.57, 0.84); relaxed (-0.11, -0.48, 0.89); force (0.91, 6.43, -0.20); work (0.27)
C5: at (-1.22, 0.29, 0.55); relaxed (-1.22, 0.31, 0.57); force (1.31, -1.63, 0.63); work (-0.01)
C6: at (-2.49, -0.25, 0.60); relaxed (-2.50, -0.23, 0.55); force (0.05, 11.88, -2.89); work (0.19)
C7: at (-2.62, -1.42, 0.83); relaxed (-2.66, -1.57, 0.86); force (-1.87, -17.50, 2.70); work (1.39)
N8: at (-4.13, -2.13, 0.85); relaxed (-4.01, -2.14, 0.84); force (10.78, -6.10, 3.58); work (0.66)
O9: at (-4.19, -3.30, 1.27); relaxed (-4.13, -3.33, 1.10); force (0.12, 0.68, -0.49); work (0.04)
O10: at (-4.95, -1.46, 0.57); relaxed (-4.95, -1.40, 0.57); force (-9.86, 7.20, -3.31); work (0.22)
C11: at (-1.62, -2.49, 1.06); relaxed (-1.59, -2.38, 1.20); force (2.85, 11.00, -0.07); work (0.64)
C12: at (-0.27, -1.75, 1.40); relaxed (-0.33, -1.82, 1.22); force (-4.15, -6.43, -2.44); work (0.57)
C13: at (1.13, 1.57, -1.15); relaxed (1.17, 1.61, -1.03); force (3.34, 0.36, 3.44); work (0.28)
C14: at (0.44, 0.76, -2.03); relaxed (0.39, 0.81, -2.03); force (-4.57, -1.12, -4.57); work (0.09)
C15: at (1.84, 1.35, -2.41); relaxed (1.75, 1.33, -2.39); force (-0.38, 1.82, -4.73); work (-0.05)
H16: at (3.12, 2.58, 0.65); relaxed (3.20, 2.56, 0.58); force (-0.53, 10.38, 1.26); work (-0.17)
H17: at (3.65, 0.99, 1.21); relaxed (3.62, 1.02, 1.33); force (0.57, -0.55, 2.44); work (0.13)
H18: at (3.92, 1.27, -0.46); relaxed (3.87, 1.27, -0.41); force (-1.22, 2.26, 2.64); work (0.10)
H19: at (1.94, -0.34, 1.71); relaxed (1.87, -0.37, 1.73); force (-0.29, 0.51, -0.25); work (0.00)
H20: at (-1.24, 1.35, 0.44); relaxed (-1.09, 1.36, 0.35); force (1.01, 0.80, -0.39); work (0.10)
H21: at (-3.35, 0.42, 0.35); relaxed (-3.36, 0.38, 0.31); force (0.59, -0.75, 0.43); work (0.00)
H22: at (-1.67, -3.33, 1.53); relaxed (-1.77, -3.42, 1.45); force (-1.31, -5.27, 1.99); work (0.22)
H23: at (0.49, -2.50, 1.50); relaxed (0.52, -2.44, 1.49); force (0.64, 0.41, 0.75); work (0.02)
H24: at (0.79, 2.52, -0.94); relaxed (0.85, 2.64, -0.89); force (-0.90, 2.28, 0.21); work (0.12)
H25: at (-0.59, 1.24, -2.52); relaxed (-0.47, 1.27, -2.49); force (2.99, -1.04, 1.03); work (0.18)
H26: at (0.22, -0.31, -1.92); relaxed (0.30, -0.25, -1.85); force (0.84, 0.59, 0.23); work (0.06)
H27: at (1.88, 2.26, -3.31); relaxed (1.83, 2.14, -3.10); force (-0.31, -2.75, 2.86); work (0.47)
H28: at (2.70, 0.68, -2.51); relaxed (2.55, 0.60, -2.44); force (-0.69, 0.32, 0.47); work (0.06)

Sum of the work: 8.14 eV. Energy above the relaxed shape: 8.21 eV